Effects of one substituent, calculated (gas phase, 298.15 K, machine-learned potential, ±0.5 kcal/mol):

Bond dissociation enthalpy:

substituent: molecule; product; bond dissociation enthalpy (kcal/mol)
H: CSSCCO; C[S] + OCC[S]; 64.8
phenoxy: OCCSSCOc1ccccc1; OCC[S] + [S]COc1ccccc1; 66.4
nitro: O=[N+]([O-])CSSCCO; O=[N+]([O-])C[S] + OCC[S]; 66.9
2-furyl: OCCSSCc1ccco1; OCC[S] + [S]Cc1ccco1; 67.7
2-thienyl: OCCSSCc1cccs1; OCC[S] + [S]Cc1cccs1; 68.7
phenyl: OCCSSCc1ccccc1; OCC[S] + [S]Cc1ccccc1; 68.8

Deprotonation enthalpy:

substituent: molecule; product; deprotonation enthalpy (kcal/mol)
nitro: CC(C)CC(O)C[N+](=O)[O-]; CC(C)CC(O)[CH-][N+](=O)[O-]; 346.4
formyl: CC(C)CC(O)CC=O; CC(C)CC(O)[CH-]C=O; 354.0
acetyl: CC(=O)CC(O)CC(C)C; CC(=O)[CH-]C(O)CC(C)C; 356.6
carboxy: CC(C)CC(O)CC(=O)O; CC(C)CC(O)[CH-]C(=O)O; 358.7
methylsulfonyl: CC(C)CC(O)CS(C)(=O)=O; CC(C)CC(O)[CH-]S(C)(=O)=O; 359.9
cyano: CC(C)CC(O)CC#N; CC(C)CC(O)[CH-]C#N; 363.3
methoxycarbonyl: COC(=O)CC(O)CC(C)C; COC(=O)[CH-]C(O)CC(C)C; 363.5
carbamoyl: CC(C)CC(O)CC(N)=O; CC(C)CC(O)[CH-]C(N)=O; 366.1

Imine formation with methylamine with CN:

substituent: molecule; product; reaction enthalpy (kcal/mol)
hydroxy: O=C(CO)Cc1ccc(C(F)(F)F)cc1; CN=C(CO)Cc1ccc(C(F)(F)F)cc1 + O; -1.8
cyano: N#CCC(=O)Cc1ccc(C(F)(F)F)cc1; CN=C(CC#N)Cc1ccc(C(F)(F)F)cc1 + O; -1.7
carboxy: O=C(O)CC(=O)Cc1ccc(C(F)(F)F)cc1; CN=C(CC(=O)O)Cc1ccc(C(F)(F)F)cc1 + O; -1.2
H: CC(=O)Cc1ccc(C(F)(F)F)cc1; CN=C(C)Cc1ccc(C(F)(F)F)cc1 + O; -1.1
cyanomethyl: N#CCCC(=O)Cc1ccc(C(F)(F)F)cc1; CN=C(CCC#N)Cc1ccc(C(F)(F)F)cc1 + O; -0.9
methoxymethyl: COCCC(=O)Cc1ccc(C(F)(F)F)cc1; CN=C(CCOC)Cc1ccc(C(F)(F)F)cc1 + O; -0.6
2-hydroxyethyl: O=C(CCCO)Cc1ccc(C(F)(F)F)cc1; CN=C(CCCO)Cc1ccc(C(F)(F)F)cc1 + O; -0.5
isopropyl: CC(C)CC(=O)Cc1ccc(C(F)(F)F)cc1; CN=C(Cc1ccc(C(F)(F)F)cc1)CC(C)C + O; 0.0